Interaction energies, calculated (isolated molecules, molecules kept rigid in the shapes that they have in contact, zero with the same shapes far apart, machine-learned potential, ±0.1 kcal/mol)

NC(=S)CCCl and CCO, S···H:

{"distance_angstrom": 2.00, "energy_kcal_per_mol": -6.6}
{"distance_angstrom": 2.20, "energy_kcal_per_mol": -10.6}
{"distance_angstrom": 2.40, "energy_kcal_per_mol": -11.6}
{"distance_angstrom": 2.60, "energy_kcal_per_mol": -11.0}
{"distance_angstrom": 2.80, "energy_kcal_per_mol": -9.7}
{"distance_angstrom": 3.10, "energy_kcal_per_mol": -7.5}
{"distance_angstrom": 3.40, "energy_kcal_per_mol": -5.5}
{"distance_angstrom": 3.90, "energy_kcal_per_mol": -3.2}
{"distance_angstrom": 4.40, "energy_kcal_per_mol": -1.9}
{"distance_angstrom": 5.40, "energy_kcal_per_mol": -0.8}
{"distance_angstrom": 6.40, "energy_kcal_per_mol": -0.3}
{"distance_angstrom": 8.40, "energy_kcal_per_mol": -0.1}

O/C=C/O and c1ccsc1, C···S:

{"distance_angstrom": 3.58, "energy_kcal_per_mol": -2.5}
{"distance_angstrom": 3.78, "energy_kcal_per_mol": -4.6}
{"distance_angstrom": 3.98, "energy_kcal_per_mol": -5.1}
{"distance_angstrom": 4.18, "energy_kcal_per_mol": -4.8}
{"distance_angstrom": 4.38, "energy_kcal_per_mol": -4.2}
{"distance_angstrom": 4.68, "energy_kcal_per_mol": -3.3}
{"distance_angstrom": 4.98, "energy_kcal_per_mol": -2.5}
{"distance_angstrom": 5.48, "energy_kcal_per_mol": -1.5}
{"distance_angstrom": 5.98, "energy_kcal_per_mol": -1.0}
{"distance_angstrom": 6.98, "energy_kcal_per_mol": -0.4}
{"distance_angstrom": 7.98, "energy_kcal_per_mol": -0.2}
{"distance_angstrom": 9.98, "energy_kcal_per_mol": -0.1}

CCC=C=CCl and CC#N, Cl···H:

{"distance_angstrom": 2.37, "energy_kcal_per_mol": -2.3}
{"distance_angstrom": 2.57, "energy_kcal_per_mol": -4.2}
{"distance_angstrom": 2.77, "energy_kcal_per_mol": -4.6}
{"distance_angstrom": 2.97, "energy_kcal_per_mol": -4.4}
{"distance_angstrom": 3.17, "energy_kcal_per_mol": -3.9}
{"distance_angstrom": 3.47, "energy_kcal_per_mol": -3.1}
{"distance_angstrom": 3.77, "energy_kcal_per_mol": -2.5}
{"distance_angstrom": 4.27, "energy_kcal_per_mol": -1.6}
{"distance_angstrom": 4.77, "energy_kcal_per_mol": -1.1}
{"distance_angstrom": 5.77, "energy_kcal_per_mol": -0.6}
{"distance_angstrom": 6.77, "energy_kcal_per_mol": -0.3}
{"distance_angstrom": 8.77, "energy_kcal_per_mol": -0.1}

OC[C@@H](S)Cl and CNC, S···N:

{"distance_angstrom": 2.97, "energy_kcal_per_mol": -3.9}
{"distance_angstrom": 3.17, "energy_kcal_per_mol": -7.0}
{"distance_angstrom": 3.37, "energy_kcal_per_mol": -7.7}
{"distance_angstrom": 3.57, "energy_kcal_per_mol": -7.3}
{"distance_angstrom": 3.77, "energy_kcal_per_mol": -6.4}
{"distance_angstrom": 4.07, "energy_kcal_per_mol": -5.0}
{"distance_angstrom": 4.37, "energy_kcal_per_mol": -3.7}
{"distance_angstrom": 4.87, "energy_kcal_per_mol": -2.2}
{"distance_angstrom": 5.37, "energy_kcal_per_mol": -1.4}
{"distance_angstrom": 6.37, "energy_kcal_per_mol": -0.6}
{"distance_angstrom": 7.37, "energy_kcal_per_mol": -0.3}
{"distance_angstrom": 9.37, "energy_kcal_per_mol": -0.1}

O=CC1CCC1 and C1CO1, C···O:

{"distance_angstrom": 2.36, "energy_kcal_per_mol": -2.6}
{"distance_angstrom": 2.56, "energy_kcal_per_mol": -5.2}
{"distance_angstrom": 2.76, "energy_kcal_per_mol": -5.8}
{"distance_angstrom": 2.96, "energy_kcal_per_mol": -5.5}
{"distance_angstrom": 3.16, "energy_kcal_per_mol": -4.8}
{"distance_angstrom": 3.46, "energy_kcal_per_mol": -3.7}
{"distance_angstrom": 3.76, "energy_kcal_per_mol": -2.8}
{"distance_angstrom": 4.26, "energy_kcal_per_mol": -1.8}
{"distance_angstrom": 4.76, "energy_kcal_per_mol": -1.1}
{"distance_angstrom": 5.76, "energy_kcal_per_mol": -0.5}
{"distance_angstrom": 6.76, "energy_kcal_per_mol": -0.3}
{"distance_angstrom": 8.76, "energy_kcal_per_mol": -0.1}

C=NCCOC and Nc1ccccc1, N···H:

{"distance_angstrom": 1.73, "energy_kcal_per_mol": -4.7}
{"distance_angstrom": 1.93, "energy_kcal_per_mol": -7.8}
{"distance_angstrom": 2.13, "energy_kcal_per_mol": -8.5}
{"distance_angstrom": 2.33, "energy_kcal_per_mol": -8.1}
{"distance_angstrom": 2.53, "energy_kcal_per_mol": -7.2}
{"distance_angstrom": 2.83, "energy_kcal_per_mol": -5.7}
{"distance_angstrom": 3.13, "energy_kcal_per_mol": -4.4}
{"distance_angstrom": 3.63, "energy_kcal_per_mol": -2.8}
{"distance_angstrom": 4.13, "energy_kcal_per_mol": -1.8}
{"distance_angstrom": 5.13, "energy_kcal_per_mol": -0.8}
{"distance_angstrom": 6.13, "energy_kcal_per_mol": -0.4}
{"distance_angstrom": 8.13, "energy_kcal_per_mol": -0.1}